Effects of one substituent (calculated, gas phase, 298.15 K, from a machine-learned potential, ±0.6 kcal/mol):

Bond dissociation enthalpy:

| substituent | molecule | product | bond dissociation enthalpy (kcal/mol) |
| --- | --- | --- | --- |
| methoxy | COCCCCC(N)=O | COCC[CH]CC(N)=O + [H] | 96.9 |
| hydroxymethyl | NC(=O)CCCCCO | NC(=O)C[CH]CCCO + [H] | 97.2 |
| methoxycarbonyl | COC(=O)CCCCC(N)=O | COC(=O)CC[CH]CC(N)=O + [H] | 97.4 |
| methylthio | CSCCCCC(N)=O | CSCC[CH]CC(N)=O + [H] | 97.8 |
| sulfooxy | NC(=O)CCCCOS(=O)(=O)O | NC(=O)C[CH]CCOS(=O)(=O)O + [H] | 97.9 |
| bromo | NC(=O)CCCCBr | NC(=O)C[CH]CCBr + [H] | 99.2 |
| chloro | NC(=O)CCCCCl | NC(=O)C[CH]CCCl + [H] | 99.3 |
| methyl | CCCCCC(N)=O | CCC[CH]CC(N)=O + [H] | 99.5 |

| substituent | molecule | product | bond dissociation enthalpy (kcal/mol) |
| --- | --- | --- | --- |
| methylthio | CSCOc1cccc(OC(C)=O)c1 | CSC[O] + CC(=O)Oc1c[c]ccc1 | 100.1 |
| chloro | CC(=O)Oc1cccc(OCCl)c1 | CC(=O)Oc1c[c]ccc1 + [O]CCl | 100.4 |
| mercapto | CC(=O)Oc1cccc(OCS)c1 | CC(=O)Oc1c[c]ccc1 + [O]CS | 100.8 |
| methoxy | COCOc1cccc(OC(C)=O)c1 | COC[O] + CC(=O)Oc1c[c]ccc1 | 100.9 |
| carboxy | CC(=O)Oc1cccc(OCC(=O)O)c1 | CC(=O)Oc1c[c]ccc1 + [O]CC(=O)O | 102.0 |
| vinyl | C=CCOc1cccc(OC(C)=O)c1 | C=CC[O] + CC(=O)Oc1c[c]ccc1 | 102.2 |
| methyl | CCOc1cccc(OC(C)=O)c1 | CC[O] + CC(=O)Oc1c[c]ccc1 | 102.4 |
| ethynyl | C#CCOc1cccc(OC(C)=O)c1 | C#CC[O] + CC(=O)Oc1c[c]ccc1 | 102.5 |

Deprotonation enthalpy:

| substituent | molecule | product | deprotonation enthalpy (kcal/mol) |
| --- | --- | --- | --- |
| carboxy | O=Cc1cccc(C(=O)CC(=O)O)c1 | O=Cc1cccc(C(=O)[CH-]C(=O)O)c1 | 320.7 |
| acetyl | CC(=O)CC(=O)c1cccc(C=O)c1 | CC(=O)[CH-]C(=O)c1cccc(C=O)c1 | 331.6 |
| methylsulfonyl | CS(=O)(=O)CC(=O)c1cccc(C=O)c1 | CS(=O)(=O)[CH-]C(=O)c1cccc(C=O)c1 | 333.3 |
| ethynyl | C#CCC(=O)c1cccc(C=O)c1 | C#C[CH-]C(=O)c1cccc(C=O)c1 | 339.2 |
| acetamido | CC(=O)NCC(=O)c1cccc(C=O)c1 | CC(=O)N[CH-]C(=O)c1cccc(C=O)c1 | 340.3 |
| benzyl | O=Cc1cccc(C(=O)CCc2ccccc2)c1 | O=Cc1cccc(C(=O)[CH-]Cc2ccccc2)c1 | 348.7 |
| fluoro | O=Cc1cccc(C(=O)CF)c1 | O=Cc1cccc(C(=O)[CH-]F)c1 | 349.8 |
| amino | NCC(=O)c1cccc(C=O)c1 | N[CH-]C(=O)c1cccc(C=O)c1 | 350.4 |